**Computed conformers (isolated molecules, atoms numbered as in the SMILES, hydrogens last, ±0.004 eV)**

NC(N)(O)[C@@]1(C(F)F)CS[C@H](/C=N/O)C1:

conformer	shape	relative energy (eV)
1	H16-N1-C2-N3 -54°; N1-C2-N3-H18 -165°; N1-C2-O4-H20 -62°; N1-C2-C5-C6 -75°; C2-C5-C6-F7 63°	0.000
2	H16-N1-C2-N3 -39°; N1-C2-N3-H18 -65°; N1-C2-O4-H20 -64°; N1-C2-C5-C6 49°; C2-C5-C6-F7 61°	0.013
3	H16-N1-C2-N3 -176°; N1-C2-N3-H18 -168°; N1-C2-O4-H20 -76°; N1-C2-C5-C6 -175°; C2-C5-C6-F7 179°	0.032
4	H16-N1-C2-N3 157°; N1-C2-N3-H18 171°; N1-C2-O4-H20 77°; N1-C2-C5-C6 42°; C2-C5-C6-F7 57°	0.098
5	H16-N1-C2-N3 116°; N1-C2-N3-H18 -68°; N1-C2-O4-H20 -167°; N1-C2-C5-C6 179°; C2-C5-C6-F7 63°	0.122

NC(N)c1nncc2c1COC[C@@H]2C(F)(F)F:

conformer	shape	relative energy (eV)
1	H18-N1-C2-N3 161°; N1-C2-N3-H21 -50°; N1-C2-C4-N5 -18°; C12-C13-C14-F15 175°	0.000
2	H18-N1-C2-N3 -48°; N1-C2-N3-H21 -60°; N1-C2-C4-N5 36°; C12-C13-C14-F15 174°	0.033
3	H18-N1-C2-N3 48°; N1-C2-N3-H21 -58°; N1-C2-C4-N5 -36°; C12-C13-C14-F15 167°	0.050

N[C@@H](/N=C/[C@@H]1CCc2ccccc2C1)c1nnno1:

conformer	shape	relative energy (eV)
1	H20-N1-C2-N3 66°; N1-C2-N3-C4 -127°; N3-C4-C5-C6 119°; N1-C2-C15-N16 133°	0.000
2	H20-N1-C2-N3 65°; N1-C2-N3-C4 -128°; N3-C4-C5-C6 -123°; N1-C2-C15-N16 135°	0.010
3	H20-N1-C2-N3 -57°; N1-C2-N3-C4 -122°; N3-C4-C5-C6 119°; N1-C2-C15-N16 123°	0.044
4	H20-N1-C2-N3 -53°; N1-C2-N3-C4 -117°; N3-C4-C5-C6 3°; N1-C2-C15-N16 -1°	0.045
5	H20-N1-C2-N3 -177°; N1-C2-N3-C4 -118°; N3-C4-C5-C6 3°; N1-C2-C15-N16 130°	0.055

N[C@@H](/N=C/[C@H]1CCc2ccccc2C1)c1nnno1:

conformer	shape	relative energy (eV)
1	H20-N1-C2-N3 -52°; N1-C2-N3-C4 -126°; N3-C4-C5-C6 -120°; N1-C2-C15-N16 134°	0.000
2	H20-N1-C2-N3 -54°; N1-C2-N3-C4 -128°; N3-C4-C5-C6 117°; N1-C2-C15-N16 138°	0.007
3	H20-N1-C2-N3 -66°; N1-C2-N3-C4 -127°; N3-C4-C5-C6 119°; N1-C2-C15-N16 -22°	0.022
4	H20-N1-C2-N3 -170°; N1-C2-N3-C4 -121°; N3-C4-C5-C6 119°; N1-C2-C15-N16 4°	0.040

N[C@@H](/N=C\[C@@H]1CCc2ccccc2C1)c1nnno1:

conformer	shape	relative energy (eV)
1	H20-N1-C2-N3 68°; N1-C2-N3-C4 -157°; N3-C4-C5-C6 -114°; N1-C2-C15-N16 138°	0.000
2	H20-N1-C2-N3 67°; N1-C2-N3-C4 -162°; N3-C4-C5-C6 -109°; N1-C2-C15-N16 130°	0.000
3	H20-N1-C2-N3 -52°; N1-C2-N3-C4 -156°; N3-C4-C5-C6 -113°; N1-C2-C15-N16 134°	0.044
4	H20-N1-C2-N3 -49°; N1-C2-N3-C4 -127°; N3-C4-C5-C6 -79°; N1-C2-C15-N16 141°	0.048
5	H20-N1-C2-N3 -177°; N1-C2-N3-C4 64°; N3-C4-C5-C6 -116°; N1-C2-C15-N16 29°	0.139

N[C@@H](/N=C\[C@H]1CCc2ccccc2C1)c1nnno1:

conformer	shape	relative energy (eV)
1	H20-N1-C2-N3 66°; N1-C2-N3-C4 -158°; N3-C4-C5-C6 126°; N1-C2-C15-N16 135°	0.000
2	H20-N1-C2-N3 -55°; N1-C2-N3-C4 -74°; N3-C4-C5-C6 110°; N1-C2-C15-N16 -1°	0.037
3	H20-N1-C2-N3 -63°; N1-C2-N3-C4 -150°; N3-C4-C5-C6 120°; N1-C2-C15-N16 -26°	0.040
4	H20-N1-C2-N3 -61°; N1-C2-N3-C4 -151°; N3-C4-C5-C6 123°; N1-C2-C15-N16 -31°	0.041
5	H20-N1-C2-N3 -165°; N1-C2-N3-C4 -85°; N3-C4-C5-C6 137°; N1-C2-C15-N16 2°	0.047